Enthalpies of isomers, calculated (isolated molecules, 298.15 K)

C17H19NO2S2 (±1.3 kJ/mol)

| isomer | enthalpy above the lowest of these (kJ/mol) |
| --- | --- |
| C[C@@H](c1ccccc1)c1cccc(S(=O)(=O)N[C@@H]2CCS2)c1 | 0 |
| C[C@@H](c1ccccc1)c1cccc(S(=O)(=O)N[C@H]2CCS2)c1 | 0 |

C11H12N2O (±1 kJ/mol)

| isomer | enthalpy above the lowest of these (kJ/mol) |
| --- | --- |
| C/N=C(/Cc1ccc(C#N)cc1)OC | 15 |
| C/N=C(\Cc1ccc(C#N)cc1)OC | 0 |

C15H19FO3S2 (±1.3 kJ/mol)

| isomer | enthalpy above the lowest of these (kJ/mol) |
| --- | --- |
| CS(=O)(=O)[C@@]12CCC[C@@]1(OCc1ccc(F)cc1)CCS2 | 44 |
| CS(=O)(=O)[C@@]12CCC[C@]1(OCc1ccc(F)cc1)CCS2 | 0 |

C11H11N3OS (±3 kJ/mol)

| isomer | enthalpy above the lowest of these (kJ/mol) |
| --- | --- |
| c1cc2ccnc(O[C@@H]3CCSC3)c2nn1 | 67 |
| C[S@@](=O)[C@@](N)(C#N)Cc1ccc(C#N)cc1 | 67 |
| CCOc1ccccc1/N=C/c1ncns1 | 39 |
| Nc1ccc(NC(=S)Nc2ccco2)cc1 | 0 |

C6H10O2S (±0.8 kJ/mol)

| isomer | enthalpy above the lowest of these (kJ/mol) |
| --- | --- |
| CC(=O)O[C@@H]1CC[C@@H]1S | 3 |
| CC(=O)O[C@@H]1CC[C@H]1S | 0 |

C11H14N2 (±1 kJ/mol)

| isomer | enthalpy above the lowest of these (kJ/mol) |
| --- | --- |
| c1ncc2c(n1)CC[C@@H]1CCC[C@@H]21 | 8 |
| c1ncc2c(n1)CC[C@@H]1CCC[C@H]21 | 0 |

C6H13NOS (±0.8 kJ/mol)

| isomer | enthalpy above the lowest of these (kJ/mol) |
| --- | --- |
| CC(C)[C@@H]1N[C@@H]1[S@@](C)=O | 13 |
| CC(C)[C@@H]1N[C@@H]1[S@](C)=O | 12 |
| CC(C)[C@@H]1N[C@H]1[S@](C)=O | 4 |
| CC(C)[C@@H]1N[C@H]1[S@@](C)=O | 0 |

C8H12N2 (±1.9 kJ/mol)

| isomer | enthalpy above the lowest of these (kJ/mol) |
| --- | --- |
| CC(C)(C)c1cnccn1 | 7 |
| CCc1cnc(CC)cn1 | 0 |